## Enthalpies of homolysis, calculated (isolated molecules, 298.15 K, some bonds left out, ±0.03 eV)

### COC(CCn1cccc1C)NC(=O)c1ccncc1NN

{"bond": "C-O", "radicals_formed": "methyl radical, [CH3] + Cc1cccn1CCC([O])NC(=O)c1ccncc1NN", "enthalpy_of_homolysis_ev": 3.569}
{"bond": "C-O", "radicals_formed": "methoxy radical, C[O] + Cc1cccn1CC[CH]NC(=O)c1ccncc1NN", "enthalpy_of_homolysis_ev": 3.483}
{"bond": "C-C", "radicals_formed": "CO[CH]NC(=O)c1ccncc1NN + [CH2]Cn1cccc1C", "enthalpy_of_homolysis_ev": 3.795}
{"bond": "C-C", "radicals_formed": "[CH2]C(NC(=O)c1ccncc1NN)OC + [CH2]n1cccc1C", "enthalpy_of_homolysis_ev": 3.651}
{"bond": "C-C", "radicals_formed": "COC(CCn1[c]ccc1)NC(=O)c1ccncc1NN + methyl radical, [CH3]", "enthalpy_of_homolysis_ev": 4.814}
{"bond": "C-N", "radicals_formed": "CO[CH]CCn1cccc1C + [NH]C(=O)c1ccncc1NN", "enthalpy_of_homolysis_ev": 4.099}
{"bond": "C-N", "radicals_formed": "COC([NH])CCn1cccc1C + NNc1cnccc1[C]=O", "enthalpy_of_homolysis_ev": 4.177}
{"bond": "C-C", "radicals_formed": "COC(CCn1cccc1C)N[C]=O + NNc1[c]ccnc1", "enthalpy_of_homolysis_ev": 4.329}
{"bond": "C-N", "radicals_formed": "COC(CCn1cccc1C)NC(=O)c1[c]cncc1 + [NH]N", "enthalpy_of_homolysis_ev": 3.509}
{"bond": "N-N", "radicals_formed": "COC(CCn1cccc1C)NC(=O)c1ccncc1[NH] + amino radical, [NH2]", "enthalpy_of_homolysis_ev": 2.267}
{"bond": "C-H", "radicals_formed": "[CH2]OC(CCn1cccc1C)NC(=O)c1ccncc1NN + hydrogen atom, [H]", "enthalpy_of_homolysis_ev": 4.242}
{"bond": "C-H", "radicals_formed": "CO[C](CCn1cccc1C)NC(=O)c1ccncc1NN + hydrogen atom, [H]", "enthalpy_of_homolysis_ev": 4.022}
{"bond": "C-H", "radicals_formed": "COC([CH]Cn1cccc1C)NC(=O)c1ccncc1NN + hydrogen atom, [H]", "enthalpy_of_homolysis_ev": 4.358}
{"bond": "C-H", "radicals_formed": "COC(C[CH]n1cccc1C)NC(=O)c1ccncc1NN + hydrogen atom, [H]", "enthalpy_of_homolysis_ev": 4.010}
{"bond": "C-H", "radicals_formed": "COC(CCn1[c]ccc1C)NC(=O)c1ccncc1NN + hydrogen atom, [H]", "enthalpy_of_homolysis_ev": 5.009}
{"bond": "C-H", "radicals_formed": "COC(CCn1c[c]cc1C)NC(=O)c1ccncc1NN + hydrogen atom, [H]", "enthalpy_of_homolysis_ev": 5.183}
{"bond": "C-H", "radicals_formed": "COC(CCn1cc[c]c1C)NC(=O)c1ccncc1NN + hydrogen atom, [H]", "enthalpy_of_homolysis_ev": 5.137}
{"bond": "C-H", "radicals_formed": "[CH2]c1cccn1CCC(NC(=O)c1ccncc1NN)OC + hydrogen atom, [H]", "enthalpy_of_homolysis_ev": 3.731}
{"bond": "C-H", "radicals_formed": "COC(CCn1cccc1C)NC(=O)c1[c]cncc1NN + hydrogen atom, [H]", "enthalpy_of_homolysis_ev": 4.630}
{"bond": "C-H", "radicals_formed": "COC(CCn1cccc1C)NC(=O)c1c[c]ncc1NN + hydrogen atom, [H]", "enthalpy_of_homolysis_ev": 4.703}
{"bond": "C-H", "radicals_formed": "COC(CCn1cccc1C)NC(=O)c1ccn[c]c1NN + hydrogen atom, [H]", "enthalpy_of_homolysis_ev": 4.562}
{"bond": "N-H", "radicals_formed": "COC(CCn1cccc1C)NC(=O)c1ccncc1[N]N + hydrogen atom, [H]", "enthalpy_of_homolysis_ev": 3.141}
{"bond": "N-H", "radicals_formed": "COC(CCn1cccc1C)NC(=O)c1ccncc1N[NH] + hydrogen atom, [H]", "enthalpy_of_homolysis_ev": 3.500}

### CN(c1cccnc1)c1cnc2cc(CN)c(C(N)=O)cc2c1

{"bond": "C-N", "radicals_formed": "methyl radical, [CH3] + NCc1cc2ncc([N]c3cccnc3)cc2cc1C(N)=O", "enthalpy_of_homolysis_ev": 2.838}
{"bond": "C-N", "radicals_formed": "C[N]c1cnc2cc(CN)c(C(N)=O)cc2c1 + [c]1cccnc1", "enthalpy_of_homolysis_ev": 3.664}
{"bond": "C-N", "radicals_formed": "C[N]c1cccnc1 + NCc1cc2nc[c]cc2cc1C(N)=O", "enthalpy_of_homolysis_ev": 3.752}
{"bond": "C-C", "radicals_formed": "CN(c1cccnc1)c1cnc2c[c]c(C(N)=O)cc2c1 + [CH2]N", "enthalpy_of_homolysis_ev": 4.130}
{"bond": "C-N", "radicals_formed": "[CH2]c1cc2ncc(N(C)c3cccnc3)cc2cc1C(N)=O + amino radical, [NH2]", "enthalpy_of_homolysis_ev": 3.292}
{"bond": "C-C", "radicals_formed": "CN(c1cccnc1)c1cnc2cc(CN)[c]cc2c1 + N[C]=O", "enthalpy_of_homolysis_ev": 4.431}
{"bond": "C-N", "radicals_formed": "CN(c1cccnc1)c1cnc2cc(CN)c([C]=O)cc2c1 + amino radical, [NH2]", "enthalpy_of_homolysis_ev": 4.299}
{"bond": "C-H", "radicals_formed": "[CH2]N(c1cccnc1)c1cnc2cc(CN)c(C(N)=O)cc2c1 + hydrogen atom, [H]", "enthalpy_of_homolysis_ev": 3.896}
{"bond": "C-H", "radicals_formed": "CN(c1[c]ccnc1)c1cnc2cc(CN)c(C(N)=O)cc2c1 + hydrogen atom, [H]", "enthalpy_of_homolysis_ev": 4.826}
{"bond": "C-H", "radicals_formed": "CN(c1c[c]cnc1)c1cnc2cc(CN)c(C(N)=O)cc2c1 + hydrogen atom, [H]", "enthalpy_of_homolysis_ev": 4.886}
{"bond": "C-H", "radicals_formed": "CN(c1cc[c]nc1)c1cnc2cc(CN)c(C(N)=O)cc2c1 + hydrogen atom, [H]", "enthalpy_of_homolysis_ev": 4.644}
{"bond": "C-H", "radicals_formed": "CN(c1[c]nccc1)c1cnc2cc(CN)c(C(N)=O)cc2c1 + hydrogen atom, [H]", "enthalpy_of_homolysis_ev": 4.573}
{"bond": "C-H", "radicals_formed": "CN(c1[c]nc2cc(CN)c(C(N)=O)cc2c1)c1cccnc1 + hydrogen atom, [H]", "enthalpy_of_homolysis_ev": 4.505}
{"bond": "C-H", "radicals_formed": "CN(c1cccnc1)c1cnc2[c]c(CN)c(C(N)=O)cc2c1 + hydrogen atom, [H]", "enthalpy_of_homolysis_ev": 4.915}
{"bond": "C-H", "radicals_formed": "CN(c1cccnc1)c1cnc2cc([CH]N)c(C(N)=O)cc2c1 + hydrogen atom, [H]", "enthalpy_of_homolysis_ev": 3.514}
{"bond": "N-H", "radicals_formed": "CN(c1cccnc1)c1cnc2cc(C[NH])c(C(N)=O)cc2c1 + hydrogen atom, [H]", "enthalpy_of_homolysis_ev": 4.387}
{"bond": "N-H", "radicals_formed": "CN(c1cccnc1)c1cnc2cc(CN)c(C([NH])=O)cc2c1 + hydrogen atom, [H]", "enthalpy_of_homolysis_ev": 4.912}
{"bond": "C-H", "radicals_formed": "CN(c1cccnc1)c1cnc2cc(CN)c(C(N)=O)[c]c2c1 + hydrogen atom, [H]", "enthalpy_of_homolysis_ev": 4.985}
{"bond": "C-H", "radicals_formed": "CN(c1[c]c2cc(C(N)=O)c(CN)cc2nc1)c1cccnc1 + hydrogen atom, [H]", "enthalpy_of_homolysis_ev": 4.874}

### CNC1(CNc2ncnnc2O)CCCOCC1

{"bond": "C-N", "radicals_formed": "methyl radical, [CH3] + [NH]C1(CNc2ncnnc2O)CCCOCC1", "enthalpy_of_homolysis_ev": 3.503}
{"bond": "C-N", "radicals_formed": "C[NH] + Oc1nncnc1NC[C]1CCCOCC1", "enthalpy_of_homolysis_ev": 3.414}
{"bond": "C-C", "radicals_formed": "CN[C]1CCCOCC1 + [CH2]Nc1ncnnc1O", "enthalpy_of_homolysis_ev": 3.162}
{"bond": "C-N", "radicals_formed": "[CH2]C1(NC)CCCOCC1 + [NH]c1ncnnc1O", "enthalpy_of_homolysis_ev": 3.775}
{"bond": "C-N", "radicals_formed": "CNC1(C[NH])CCCOCC1 + Oc1[c]ncnn1", "enthalpy_of_homolysis_ev": 4.533}
{"bond": "C-O", "radicals_formed": "CNC1(CNc2[c]nncn2)CCCOCC1 + hydroxyl radical, [OH]", "enthalpy_of_homolysis_ev": 4.869}
{"bond": "C-H", "radicals_formed": "[CH2]NC1(CNc2ncnnc2O)CCCOCC1 + hydrogen atom, [H]", "enthalpy_of_homolysis_ev": 3.951}
{"bond": "N-H", "radicals_formed": "C[N]C1(CNc2ncnnc2O)CCCOCC1 + hydrogen atom, [H]", "enthalpy_of_homolysis_ev": 4.102}
{"bond": "C-H", "radicals_formed": "CNC1([CH]Nc2ncnnc2O)CCCOCC1 + hydrogen atom, [H]", "enthalpy_of_homolysis_ev": 3.862}
{"bond": "N-H", "radicals_formed": "CNC1(C[N]c2ncnnc2O)CCCOCC1 + hydrogen atom, [H]", "enthalpy_of_homolysis_ev": 4.205}
{"bond": "C-H", "radicals_formed": "CNC1(CNc2n[c]nnc2O)CCCOCC1 + hydrogen atom, [H]", "enthalpy_of_homolysis_ev": 4.714}
{"bond": "O-H", "radicals_formed": "CNC1(CNc2ncnnc2[O])CCCOCC1 + hydrogen atom, [H]", "enthalpy_of_homolysis_ev": 3.836}
{"bond": "C-H", "radicals_formed": "CNC1(CNc2ncnnc2O)[CH]CCOCC1 + hydrogen atom, [H]", "enthalpy_of_homolysis_ev": 4.172}
{"bond": "C-H", "radicals_formed": "CNC1(CNc2ncnnc2O)C[CH]COCC1 + hydrogen atom, [H]", "enthalpy_of_homolysis_ev": 4.071}
{"bond": "C-H", "radicals_formed": "CNC1(CNc2ncnnc2O)CC[CH]OCC1 + hydrogen atom, [H]", "enthalpy_of_homolysis_ev": 4.156}
{"bond": "C-H", "radicals_formed": "CNC1(CNc2ncnnc2O)C[CH]OCCC1 + hydrogen atom, [H]", "enthalpy_of_homolysis_ev": 4.002}
{"bond": "C-H", "radicals_formed": "CNC1(CNc2ncnnc2O)[CH]COCCC1 + hydrogen atom, [H]", "enthalpy_of_homolysis_ev": 4.227}